## Geometry (computed, gas phase, Å, at the energy minimum)

29
C14H13FO
C -0.1728 -1.3865 -1.6970
H -1.9349 -0.9963 -5.9534
C 1.0779 -1.5141 1.7904
C 0.7379 -1.8426 0.5210
H 1.6693 -0.6691 4.3069
H 1.5097 -2.2828 2.4196
H -0.0362 0.0653 -0.1771
H 0.0199 -2.4261 -1.9437
C 1.0344 1.4468 4.1970
H -0.9068 -2.2758 -4.0843
C 1.2445 0.0838 3.6533
C -1.1027 -1.2180 -3.9698
H 2.4486 1.3847 5.8027
H 0.9144 -2.8621 0.1971
C -1.6775 -0.5155 -5.0218
H -0.7865 1.3007 -1.7255
H -1.8096 2.5549 -3.5915
C -1.6064 1.4981 -3.6786
H 0.8028 0.9948 6.2713
C 1.4039 1.6528 5.6423
H 1.2368 2.6869 5.9243
C 0.1504 -0.9625 -0.4594
C -1.9187 0.8339 -4.8537
C 0.9089 -0.2117 2.3844
F -2.4712 1.5273 -5.8612
C -0.7725 -0.5900 -2.7647
O 0.5837 2.3484 3.5160
H 0.4867 0.5935 1.7955
C -1.0339 0.7812 -2.6401
SMILES: CC(=O)/C=C/C=C\C=C\c1ccc(F)cc1